Bonds broken and formed, calculated (isolated molecules, 298.15 K, bond dissociation enthalpies in kJ/mol, from a machine-learned potential, ±2 kJ/mol)

C#CC=C=Cc1ccc(F)cc1 + ammonia, N -> NC=C=Cc1ccc(F)cc1 + acetylene, C#C
Broken: C-C in C#CC=C=Cc1ccc(F)cc1 455.3, N-H in ammonia, N 448.6
Formed: C-N in NC=C=Cc1ccc(F)cc1 300.1, C-H in acetylene, C#C 557.2
ΔH = 903.9 - 857.3 = 46.6 kJ/mol